# Computed conformers of C=C/C=C(/C(=O)S)c1ccccc1 (isolated molecules, atoms numbered as in the SMILES, hydrogens last, ±0.4 kJ/mol)

conformer: shape | relative energy (kJ/mol)
1: C1-C2-C3-C4 -180°; C3-C4-C5-O6 1°; C4-C5-S7-H18 -180°; C3-C4-C8-C9 90° | 0.00
2: C1-C2-C3-C4 -176°; C3-C4-C5-O6 -175°; C4-C5-S7-H18 -177°; C3-C4-C8-C9 54° | 3.55
3: C1-C2-C3-C4 -177°; C3-C4-C5-O6 17°; C4-C5-S7-H18 0°; C3-C4-C8-C9 64° | 4.89
4: C1-C2-C3-C4 -26°; C3-C4-C5-O6 -7°; C4-C5-S7-H18 -178°; C3-C4-C8-C9 108° | 15.30